**Electron affinities of radicals (calculated, gas phase, 298.15 K, ±0.5 kcal/mol)**

radical: anion; electron affinity (kcal/mol)
- [C]#CC1CCC1NN: [C-]#CC1CCC1NN; 73.8
- C#CC1CCC1[N]N: C#CC1CCC1[N-]N; 10.9
- C#CC1CCC1N[NH]: C#CC1CCC1N[NH-]; 6.2